Computed reaction energies (gas phase, 298.15 K, machine-learned potential, ±3 kJ/mol)

reaction: heat of reaction (kJ/mol), ΔG (kJ/mol)
COCCC(=O)NCC(=O)O + C (methane) ⇌ CCC(=O)NCC(=O)O + COC (dimethyl ether): 30.1, 19.1
COCCC(=O)NCC(=O)O + O (water) ⇌ COCCC(=O)O + NCC(=O)O (glycine): 30.2, 19.6
COCCC(=O)NCC(=O)O + C (methane) ⇌ CC(=O)NCC(=O)O + CCOC: 16.4, 1.3
COCCC(=O)NCC(=O)O + CN (methylamine) ⇌ CNC(=O)CNC(=O)CCOC + O (water): -35.7, -31.6
COCCC(=O)NCC(=O)O ⇌ CNC(=O)CCOC + O=C=O (carbon dioxide): -22.7, -71.3
COCCC(=O)NCC(=O)O + ClCl (chlorine) ⇌ O=C(O)CNC(=O)CCOCCl + Cl (hydrogen chloride): -131.7, -130.1
COCCC(=O)NCC(=O)O + ClCl (chlorine) ⇌ COCCC(=O)NC(Cl)C(=O)O + Cl (hydrogen chloride): -113.0, -111.1
COCCC(=O)NCC(=O)O + CO (methanol) ⇌ COCCC(=O)NCC(=O)OC + O (water): -14.0, -10.7
CC(=O)NC1CC(C(C)(C)C)OC1=O + ClCl (chlorine) ⇌ CC(=O)NC1(Cl)CC(C(C)(C)C)OC1=O + Cl (hydrogen chloride): -121.6, -117.6
CC(=O)NC1CC(C(C)(C)C)OC1=O + ClCl (chlorine) ⇌ CC(=O)NC1C(=O)OC(C(C)(C)C)C1Cl + Cl (hydrogen chloride): -114.0, -110.5
CC(=O)NC1CC(C(C)(C)C)OC1=O + O (water) ⇌ CC(=O)O (acetic acid) + CC(C)(C)C1CC(N)C(=O)O1: 25.0, 18.4
CC(=O)NC1CC(C(C)(C)C)OC1=O + C (methane) ⇌ CC (ethane) + CC(=O)NC1CC(C(C)C)OC1=O: 19.4, 13.4
CC(=O)NC1CC(C(C)(C)C)OC1=O + C (methane) ⇌ CC (ethane) + CC(C)(C)C1CC(NC=O)C(=O)O1: 38.5, 37.5
CC(C)(C)C1CCCCC1c1ccccc1 + C (methane) ⇌ CC(C)C (isobutane) + CC1CCCCC1c1ccccc1: -4.6, -16.1
CC(C)(C)C1CCCCC1c1ccccc1 + ClCl (chlorine) ⇌ CC(C)(C)C1CCCCC1c1ccc(Cl)cc1 + Cl (hydrogen chloride): -123.8, -121.0
CC(C)(C)C1CCCCC1c1ccccc1 + ClCl (chlorine) ⇌ CC(C)(C)C1CCCCC1c1cccc(Cl)c1 + Cl (hydrogen chloride): -125.4, -122.7
CC(C)(C)C1CCCCC1c1ccccc1 + ClCl (chlorine) ⇌ CC(C)(CCl)C1CCCCC1c1ccccc1 + Cl (hydrogen chloride): -126.7, -121.8
CC(C)(C)C1CCCCC1c1ccccc1 + ClCl (chlorine) ⇌ CC(C)(C)C1(Cl)CCCCC1c1ccccc1 + Cl (hydrogen chloride): -128.5, -122.7
CC(C)(C)C1CCCCC1c1ccccc1 + O[N+](=O)[O-] (nitric acid) ⇌ CC(C)(C)C1CCCCC1c1ccc([N+](=O)[O-])cc1 + O (water): -131.1, -123.9
CC(C)(C)C1CCCCC1c1ccccc1 + O[N+](=O)[O-] (nitric acid) ⇌ CC(C)(C)C1CCCCC1c1ccccc1[N+](=O)[O-] + O (water): -118.0, -110.8
CC(C)(C)C1CCCCC1c1ccccc1 + C (methane) ⇌ CC (ethane) + CC(C)C1CCCCC1c1ccccc1: 3.2, -4.9